Electron affinities of radicals, computed (gas phase, 298.15 K, from a machine-learned potential, ±1.9 kJ/mol)

| radical | anion | electron affinity (kJ/mol) |
| --- | --- | --- |
| CC(C)([NH])CC1CC1 | CC(C)([NH-])CC1CC1 | 90.7 |
| [O]CCCOC(=O)O | O=C(O)OCCC[O-] | 202.0 |
| [CH2]C(=O)c1cncc(S)c1 | [CH2-]C(=O)c1cncc(S)c1 | 233.0 |
| CC(=O)c1cncc([S])c1 | CC(=O)c1cncc([S-])c1 | 279.5 |
| [O]C(=O)OCCCO | O=C([O-])OCCCO | 394.9 |